**Geometry (computed, isolated molecules, Å, at the energy minimum)**

**C#C/C=C\S[C@@H](C=C)[C@H]1CO1, C9H10OS**

Rotational constants (GHz): 1.749, 0.531, 0.462

21
C#C/C=C\S[C@@H](C=C)[C@H]1CO1 C9H10OS
C 0.417 -0.090 2.870
C -0.016 -1.133 0.556
H 2.639 -2.436 -1.287
O 1.517 -0.934 2.502
H 0.635 0.510 -1.481
H -0.248 2.407 -2.686
H 1.344 0.542 0.990
S -1.337 -0.150 -0.237
H 0.693 0.817 3.392
C -0.888 1.875 -1.997
C 2.123 -1.855 -0.536
C -3.376 2.682 -1.729
H -0.581 -1.843 1.167
H -4.382 3.001 -1.615
H 2.727 -1.279 0.151
C 0.794 -1.888 -0.452
C -0.390 0.821 -1.326
C 0.792 -0.259 1.472
H 0.221 -2.493 -1.145
C -2.231 2.318 -1.856
H -0.453 -0.613 3.247

**O=C(CCC(=O)C(F)F)c1cccs1, C9H8F2O2S**

Rotational constants (GHz): 1.673, 0.260, 0.246

22
O=C(CCC(=O)C(F)F)c1cccs1 C9H8F2O2S
C 0.291 0.160 -0.364
F 0.942 1.626 4.049
H 0.254 -1.074 2.845
C 0.109 -0.238 -1.761
C -0.281 -1.456 -2.269
O -1.721 0.811 2.173
H 0.651 -1.769 0.491
H -0.647 -2.306 -4.276
C 0.106 2.055 3.060
H -0.507 -2.311 -1.651
O 0.619 1.297 -0.068
F -0.824 2.845 3.617
C -0.025 -0.235 -4.209
C -0.359 -1.455 -3.680
S 0.380 0.909 -3.012
H -0.997 -1.182 0.667
H 0.686 2.627 2.337
C -0.540 0.832 2.406
H -0.000 0.044 -5.250
H 1.423 0.018 2.115
C 0.388 -0.314 2.074
C 0.052 -0.883 0.707

**C1CC[C@@H](CO[C@@H]2CCOCCN2)CSC1, C12H23NO2S**

Rotational constants (GHz): 1.166, 0.196, 0.182

39
C1CC[C@@H](CO[C@@H]2CCOCCN2)CSC1 C12H23NO2S
H -1.976 -1.085 -2.743
C -0.711 -4.287 -0.150
H 0.337 -0.842 -2.444
H -1.172 0.869 -1.408
C -1.837 -4.119 -1.157
H -2.344 -3.319 -3.060
C 0.666 -1.967 -0.679
H 1.128 -2.749 -1.283
H 1.471 -1.369 -0.255
O 1.015 4.397 1.773
C 0.653 2.009 0.257
H -0.964 0.039 0.143
H 2.673 4.773 0.674
H -0.319 2.510 0.122
H -0.158 1.756 3.486
H -2.057 -5.110 -1.565
C -1.564 -3.158 -2.315
H 2.803 3.380 1.754
N 0.764 1.525 1.632
H 1.606 3.397 3.472
C 1.769 2.979 -0.091
C -1.575 -1.678 -1.919
H 0.045 4.241 3.532
H 0.447 0.565 1.657
O 0.742 0.931 -0.643
H -1.020 -4.967 0.645
H 1.462 3.555 -0.964
H 0.169 -4.725 -0.627
C 0.693 3.621 2.912
H -2.737 -3.786 -0.634
H 2.646 2.392 -0.369
C 2.142 3.903 1.060
C -0.486 0.247 -0.823
H -2.270 -1.552 -1.084
H -1.012 2.566 2.162
C -0.226 -1.067 -1.532
S -0.165 -2.787 0.702
C -0.018 2.327 2.567
H -0.621 -3.417 -2.806

**NCc1ccc2ccncc2c1, C10H10N2**

Rotational constants (GHz): 2.665, 0.571, 0.483

22
NCc1ccc2ccncc2c1 C10H10N2
H -3.036 -1.183 0.017
C 2.350 2.840 -0.099
H 0.393 -2.568 0.631
N 1.140 3.412 -0.342
C -0.934 -0.925 0.207
H -0.871 3.085 -0.518
C 1.478 -0.743 0.439
H -1.946 -2.647 -1.599
C 0.091 2.622 -0.324
C 2.527 1.506 0.157
H 2.443 -1.193 0.628
C -2.159 -1.797 0.247
C -1.020 0.418 -0.052
H -2.786 -3.572 -0.557
C 0.340 -1.504 0.448
H 3.517 1.110 0.342
C 0.141 1.229 -0.067
H 3.194 3.515 -0.120
H -2.292 -2.180 1.261
C 1.404 0.649 0.181
H -1.983 0.877 -0.246
N -1.992 -2.951 -0.635

**C#Cc1cccc(S(=O)(=O)NCC(N)=O)c1, C10H10N2O3S**

Rotational constants (GHz): 0.650, 0.413, 0.353

26
C#Cc1cccc(S(=O)(=O)NCC(N)=O)c1 C10H10N2O3S
C 0.787 -2.616 3.250
C 2.357 -1.153 0.409
H -0.949 1.926 -2.079
H 0.002 2.206 2.320
C 0.928 -2.116 2.160
H 0.666 -3.064 4.205
S -1.288 -0.256 -2.125
C 1.088 -1.514 0.872
H 3.494 -0.296 -1.192
O -2.361 -1.066 -1.648
C 0.138 -0.672 -1.170
H -1.016 -1.575 0.396
H -2.414 0.680 0.118
C 2.508 -0.565 -0.841
H -1.526 1.411 2.227
C -0.030 -1.276 0.068
C 1.399 -0.314 -1.637
O 0.242 2.479 -0.152
C -0.719 2.021 0.433
C -1.959 1.564 -0.327
O -0.909 -0.216 -3.496
H 1.500 0.147 -2.609
H 3.218 -1.343 1.032
N -1.655 1.291 -1.720
N -0.806 1.948 1.782
H -2.694 2.368 -0.275

**C=CO[C@@H](/C=C\S)c1ccc(C)cc1, C12H14OS**

Rotational constants (GHz): 0.973, 0.365, 0.290

28
C=CO[C@@H](/C=C\S)c1ccc(C)cc1 C12H14OS
H -2.026 3.314 0.198
H -1.237 -1.886 0.584
H 0.202 -2.881 2.322
H -1.548 1.649 -3.057
H -2.668 0.866 -4.305
C -1.372 2.644 -0.339
H -2.734 -1.208 -3.086
H 2.590 -1.531 4.028
H -2.405 0.934 0.264
C -2.151 -0.371 -2.729
C 2.260 -0.421 1.271
H 1.810 0.986 -0.283
O -1.516 -0.710 -1.578
C 2.690 -2.098 3.101
H 2.411 -3.129 3.311
C -1.575 1.326 -0.312
H 3.246 -0.012 1.449
H 3.740 -2.079 2.815
C -0.261 -1.466 0.783
H -0.082 0.766 -1.741
C 1.450 0.142 0.292
C 1.823 -1.511 2.023
C 0.182 -0.374 0.042
C 0.555 -2.027 1.758
C -2.107 0.788 -3.388
H -0.561 4.600 -1.290
C -0.707 0.296 -0.975
S -0.007 3.391 -1.160